Computed positions (Å), relaxed molecules. Atoms in the order of the SMILES, hydrogens last

C1: at (1.287, 5.545, -4.312)
O2: at (1.597, 4.149, -4.295)
C3: at (1.263, 3.522, -3.153)
O4: at (0.739, 4.080, -2.218)
C5: at (1.622, 2.095, -3.212)
C6: at (1.382, 1.293, -2.161)
C7: at (1.706, -0.113, -2.144)
C8: at (1.501, -0.947, -1.100)
C9: at (0.932, -0.592, 0.183)
C10: at (0.779, -1.481, 1.177)
C11: at (0.190, -1.159, 2.515)
C12: at (-1.044, -1.980, 2.805)
C13: at (-2.171, -1.866, 1.990)
C14: at (-3.312, -2.614, 2.248)
C15: at (-3.340, -3.497, 3.324)
C16: at (-2.221, -3.623, 4.138)
C17: at (-1.081, -2.869, 3.877)
H18: at (1.801, 6.054, -3.500)
H19: at (0.217, 5.695, -4.202)
H20: at (1.631, 5.909, -5.273)
H21: at (2.079, 1.730, -4.121)
H22: at (0.922, 1.747, -1.292)
H23: at (2.149, -0.518, -3.045)
H24: at (1.788, -1.986, -1.218)
H25: at (0.623, 0.434, 0.351)
H26: at (1.079, -2.512, 1.013)
H27: at (-0.050, -0.095, 2.556)
H28: at (0.930, -1.352, 3.296)
H29: at (-2.150, -1.186, 1.147)
H30: at (-4.179, -2.512, 1.610)
H31: at (-4.228, -4.079, 3.526)
H32: at (-2.233, -4.305, 4.976)
H33: at (-0.211, -2.967, 4.515)

Bonds of each atom but hydrogen, with their lengths:
C1: O2 1.430, H18 1.087, H19 1.086, H20 1.084
O2: C1 1.430, C3 1.345
C3: O2 1.345, O4 1.208, C5 1.473
O4: C3 1.208
C5: C3 1.473, C6 1.344, H21 1.081
C6: C5 1.344, C7 1.443, H22 1.083
C7: C6 1.443, C8 1.352, H23 1.083
C8: C7 1.352, C9 1.448, H24 1.084
C9: C8 1.448, C10 1.342, H25 1.085
C10: C9 1.342, C11 1.497, H26 1.086
C11: C10 1.497, C12 1.510, H27 1.092, H28 1.093
C12: C11 1.510, C13 1.395, C17 1.393
C13: C12 1.395, C14 1.389, H29 1.083
C14: C13 1.389, C15 1.392, H30 1.081
C15: C14 1.392, C16 1.389, H31 1.081
C16: C15 1.389, C17 1.391, H32 1.081
C17: C12 1.393, C16 1.391, H33 1.083

Double bonds: C3=O4, C5=C6, C7=C8, C9=C10
Aromatic bonds: C12:C13, C12:C17, C13:C14, C14:C15, C15:C16, C16:C17

C5=C6 E: C3 and C7 on opposite sides
C7=C8 Z: C6 and C9 on the same side
C9=C10 E: C8 and C11 on opposite sides

SMILES: COC(=O)/C=C/C=C\C=C\Cc1ccccc1

---

N1: at (-1.720, 0.309, 0.109)
C2: at (-0.670, 1.071, -0.262)
O3: at (-0.754, 2.225, -0.629)
C4: at (0.694, 0.406, -0.199)
N5: at (0.629, -0.968, 0.250)
C6: at (1.457, -1.834, 0.394)
O7: at (2.157, -2.751, 0.574)
H8: at (-2.637, 0.715, 0.086)
H9: at (-1.588, -0.639, 0.402)
H10: at (1.306, 1.003, 0.474)
H11: at (1.124, 0.468, -1.197)

Bonds of each atom but hydrogen, with their lengths:
N1: C2 1.349, H8 1.003, H9 1.001
C2: N1 1.349, O3 1.214, C4 1.519
O3: C2 1.214
C4: C2 1.519, N5 1.447, H10 1.088, H11 1.088
N5: C4 1.447, C6 1.207
C6: N5 1.207, O7 1.168
O7: C6 1.168

Double bonds: C2=O3, N5=C6, C6=O7

SMILES: NC(=O)CN=C=O